Proton affinities (computed, gas phase, 298.15 K, machine-learned potential, ±2 kJ/mol):

CC(=O)NC1CCOC1SC(N)=O:

ion formed: atom; proton affinity (kJ/mol)
- CC(=[OH+])NC1CCOC1SC(N)=O: O; 933
- CC(=O)NC1CCOC1SC(N)=[OH+]: O; 932
- CC(=O)NC1CCOC1[SH+]C(N)=O: S; 853

CSc1cnon1:

- CSc1cno[nH+]1: N; 811
- CSc1c[nH+]on1: N; 796
- C[SH+]c1cnon1: S; 744